Computed enthalpies of isomers of C11H15Cl2N3O2S (isolated molecules, 298.15 K, ±1.2 kJ/mol)

{"isomer": "CN[C@H]1SC[C@H]2[C@@H](Cl)C[C@](C#N)(NOC(C)=O)[C@@]12Cl", "enthalpy_above_the_lowest_of_these_kj_per_mol": 0}
{"isomer": "CN[C@H]1SC[C@H]2[C@@H](Cl)C[C@@](C#N)(NOC(C)=O)[C@@]12Cl", "enthalpy_above_the_lowest_of_these_kj_per_mol": 3}
{"isomer": "CN[C@H]1SC[C@H]2[C@H](Cl)C[C@](C#N)(NOC(C)=O)[C@@]12Cl", "enthalpy_above_the_lowest_of_these_kj_per_mol": 4}
{"isomer": "CN[C@H]1SC[C@H]2[C@H](Cl)C[C@](C#N)(NOC(C)=O)[C@]12Cl", "enthalpy_above_the_lowest_of_these_kj_per_mol": 12}